Proton affinities of C=CC(CCl)OC#N (calculated, isolated molecules, 298.15 K, ±1.9 kJ/mol):

ion formed: atom; proton affinity (kJ/mol)
C=CC(CCl)OC#[NH+]: N; 834.4